## Isomers, computed (gas phase, 298.15 K)

### C3H8N2O (±0.7 kJ/mol)

isomer     ΔH relative to the lowest isomer listed (kJ/mol)
COC/C=N/N  0
COC/C=N\N  0

### C11H13BrN2S (±1 kJ/mol)

isomer                             ΔH relative to the lowest isomer listed (kJ/mol)
Br[C@@H]1SCC[C@@H]1C/N=N/c1ccccc1  0
Br[C@@H]1SCC[C@H]1C/N=N/c1ccccc1   1

### C7H12O2 (±0.8 kJ/mol)

isomer                  ΔH relative to the lowest isomer listed (kJ/mol)
CC(C)[C@@H](O)/C=C/C=O  0
CC(C)[C@@H](O)/C=C\C=O  8

### C14H20N8S (±4 kJ/mol)

isomer                                     ΔH relative to the lowest isomer listed (kJ/mol)
NCn1cnnc1CN(CCCc1nccs1)c1cc[nH]c1N         0
CN[C@@H](Nc1cnc(/N=N/c2nccs2)cn1)C1CCNCC1  91

### C11H20O (±0.9 kJ/mol)

isomer                        ΔH relative to the lowest isomer listed (kJ/mol)
C=C[C@@H](CC)C[C@@H](C=C)COC  0
C=C[C@H](CC)C[C@@H](C=C)COC   11

### C6H6N2O (±0.8 kJ/mol)

isomer              ΔH relative to the lowest isomer listed (kJ/mol)
CC(=O)/N=C/C=C/C#N  0
CC(=O)/N=C/C=C\C#N  1
CC(=O)/N=C\C=C\C#N  9
CC(=O)/N=C\C=C/C#N  9

### C7H13NO3 (±0.9 kJ/mol)

isomer                        ΔH relative to the lowest isomer listed (kJ/mol)
NC[C@@H]1CCC[C@H](C(=O)O)O1   0
NC[C@@H]1CCC[C@@H](C(=O)O)O1  8

### C17H24F2N2 (±4 kJ/mol)

isomer                                        ΔH relative to the lowest isomer listed (kJ/mol)
FC(F)c1cccc(CN[C@@H]2CC[C@H]3CCCNC[C@H]32)c1  0
Cc1ccc(CCC[C@@]23CNCC[C@@H]2NC3)c(C(F)F)c1    56